Proton affinities of CC(=O)c1ccnc(C=NO)n1 (computed, gas phase, 298.15 K, ±0.5 kcal/mol)

ion formed: atom | proton affinity (kcal/mol)
CC(=O)c1ccnc(C=NO)[nH+]1: N | 219.4
CC(=O)c1cc[nH+]c(C=NO)n1: N | 217.3
CC(=O)c1ccnc(C=[NH+]O)n1: N | 212.1
CC(=[OH+])c1ccnc(C=NO)n1: O | 202.1